A relaxed molecule: computed positions (bohr); atoms in the order of the SMILES, hydrogens last

**COC[C@@H]1CC[C@H](CN)C1**

C7 [C@H]: H21, C8, C10 anticlockwise seen from C6

atom,x (bohr),y (bohr),z (bohr)
C1,5.351,-2.656,3.161
O2,3.118,-1.654,2.124
C3,2.273,0.480,3.490
C4,-0.146,1.453,2.311
C5,-2.236,-0.589,2.190
C6,-2.452,-1.280,-0.605
C7,-1.976,1.229,-1.953
C8,-1.430,1.003,-4.765
N9,-3.472,-0.007,-6.324
C10,0.238,2.328,-0.448
H11,5.892,-4.273,2.019
H12,6.880,-1.263,3.134
H13,5.058,-3.270,5.114
H14,3.736,1.951,3.462
H15,1.946,-0.052,5.468
H16,-0.775,3.033,3.478
H17,-1.796,-2.210,3.378
H18,-4.023,0.204,2.843
H19,-0.949,-2.607,-1.111
H20,-4.264,-2.138,-1.076
H21,-3.640,2.436,-1.695
H22,-0.921,2.853,-5.522
H23,0.222,-0.212,-5.021
H24,-3.966,-1.748,-5.707
H25,-5.029,1.089,-6.150
H26,0.374,4.377,-0.613
H27,1.993,1.521,-1.178